# Heats of reaction (calculated, isolated molecules, 298.15 K, ±0.04 eV)

| reaction | type | reaction enthalpy (eV) |
| --- | --- | --- |
| O=C1CCC(Cc2ccccc2)CC1C1CC1 + chlorine (ClCl) = O=C1CCC(Cc2ccccc2)CC1C1CC1Cl + hydrogen chloride (Cl) | chlorination of a saturated carbon | -1.230 |
| O=C1CCC(Cc2ccccc2)CC1C1CC1 + nitric acid (O[N+](=O)[O-]) = O=C1CCC(Cc2ccc([N+](=O)[O-])cc2)CC1C1CC1 + water (O) | nitration of the aromatic ring with nitric acid | -1.295 |